**Conformers (computed, gas phase, atoms numbered as in the SMILES, hydrogens last, machine-learned potential, ±0.4 kJ/mol)**

**C(=C/[C@@H]1CN[C@H]2OCCC[C@@H]12)/c1cc[nH]n1**

conformer: shape | energy above the lowest (kJ/mol)
1: C1-C2-C3-C4 -127°; C2-C1-C12-C13 26°; N5 on C6 equatorial; C3 on C11 axial | 0.00
2: C1-C2-C3-C4 -134°; C2-C1-C12-C13 170° | 19.46
3: C1-C2-C3-C4 -162°; C2-C1-C12-C13 169° | 19.62
4: C1-C2-C3-C4 -101°; C2-C1-C12-C13 19° | 19.86
5: C1-C2-C3-C4 -110°; C2-C1-C12-C13 21° | 20.33

**C(=C/[C@@H]1CN[C@H]2OCCC[C@H]12)/c1cc[nH]n1**

1: C1-C2-C3-C4 -148°; C2-C1-C12-C13 164°; N5 on C6 equatorial; C3 on C11 equatorial | 0.00
2: C1-C2-C3-C4 -80°; C2-C1-C12-C13 -175°; N5 on C6 equatorial; C3 on C11 equatorial | 2.59
3: C1-C2-C3-C4 -87°; C2-C1-C12-C13 16°; N5 on C6 equatorial; C3 on C11 equatorial | 3.24
4: C1-C2-C3-C4 -88°; C2-C1-C12-C13 -164°; N5 on C6 equatorial; C3 on C11 equatorial | 7.03

**C[C@@H](C#N)COC(F)(F)F**

1: C1-C2-C5-O6 63°; C2-C5-O6-C7 -178°; C5-O6-C7-F8 60° | 0.00
2: C1-C2-C5-O6 58°; C2-C5-O6-C7 99°; C5-O6-C7-F8 -58° | 1.97
3: C1-C2-C5-O6 -60°; C2-C5-O6-C7 176°; C5-O6-C7-F8 -61° | 2.85
4: C1-C2-C5-O6 177°; C2-C5-O6-C7 -102°; C5-O6-C7-F8 55° | 4.74
5: C1-C2-C5-O6 -42°; C2-C5-O6-C7 -83°; C5-O6-C7-F8 76° | 13.50

**NCc1cc(N)n[nH]1**

1: H9-N1-C2-C3 -170°; N1-C2-C3-C4 -152°; C4-C5-N6-H14 -169° | 0.00
2: H9-N1-C2-C3 -59°; N1-C2-C3-C4 85°; C4-C5-N6-H14 42° | 7.64
3: H9-N1-C2-C3 -178°; N1-C2-C3-C4 32°; C4-C5-N6-H14 -41° | 9.45

**CCO[C@@H]1C[C@@H](Cl)CC[C@H]([N+](=O)[O-])[C@H]1OC**

1: C1-C2-O3-C4 -178°; C2-O3-C4-C5 -150°; C9-C10-N11-O12 -88°; C10-C14-O15-C16 -147° | 0.00
2: C1-C2-O3-C4 -178°; C2-O3-C4-C5 -70°; C9-C10-N11-O12 90°; C10-C14-O15-C16 -147° | 0.49
3: C1-C2-O3-C4 82°; C2-O3-C4-C5 -147°; C9-C10-N11-O12 93°; C10-C14-O15-C16 -147° | 3.87
4: C1-C2-O3-C4 -178°; C2-O3-C4-C5 -154°; C9-C10-N11-O12 -46°; C10-C14-O15-C16 -80° | 5.63
5: C1-C2-O3-C4 -173°; C2-O3-C4-C5 -149°; C9-C10-N11-O12 -167°; C10-C14-O15-C16 -163° | 9.55

**CC(C)(C)c1cccc(C(=O)Nc2coc3c2CCC3)c1**

1: C1-C2-C5-C6 121°; C8-C9-C10-O11 -156°; C9-C10-N12-C13 -179°; C10-N12-C13-C14 1° | 0.00
2: C1-C2-C5-C6 -60°; C8-C9-C10-O11 -161°; C9-C10-N12-C13 -180°; C10-N12-C13-C14 1° | 0.27
3: C1-C2-C5-C6 2°; C8-C9-C10-O11 25°; C9-C10-N12-C13 178°; C10-N12-C13-C14 3° | 1.23